Computed geometry and vibrations (isolated molecules, Å, at the energy minimum):

C[Si](C)(C)CC(=O)OCCCO, C8H18O3Si

30
C[Si](C)(C)CC(=O)OCCCO
O -0.365 -1.795 0.563
H 2.011 -2.153 2.911
H -1.800 -1.254 -1.346
H 1.739 0.772 -2.450
C -1.396 1.289 -3.228
C 1.086 0.089 -1.903
Si -0.578 0.877 -1.604
O 0.807 0.233 3.346
H -0.802 2.016 -3.785
O -1.443 -0.140 1.648
H 2.231 -1.916 1.178
H 1.283 0.356 1.336
C 1.601 -0.161 2.248
H -2.684 0.099 -0.593
H 0.255 3.123 -1.002
H -2.387 1.719 -3.074
H -0.110 0.204 3.045
H 2.619 0.161 2.462
H 0.267 -3.332 1.699
H -0.461 -2.004 2.622
H -1.507 0.403 -3.854
C -1.190 -0.738 0.623
C 1.590 -1.667 2.028
C 0.212 -2.252 1.805
C -1.708 -0.367 -0.720
H -1.387 2.880 -0.404
C -0.419 2.398 -0.542
H 0.987 -0.824 -2.491
H 1.581 -0.172 -0.968
H -0.030 2.158 0.449

Harmonic vibrations (cm^-1): 40, 50, 57, 105, 124, 136, 150, 154, 163, 173, 186, 190, 218, 225, 244, 270, 346, 388, 448, 540, 573, 595, 641, 680, 684, 697, 707, 721, 739, 794, 815, 818, 848, 872, 878, 879, 905, 990, 1016, 1079, 1117, 1124, 1139, 1167, 1224, 1268, 1292, 1293, 1301, 1302, 1331, 1397, 1404, 1425, 1445, 1452, 1456, 1458, 1458, 1469, 1470, 1471, 1476, 1507, 1514, 1752, 3015, 3028, 3030, 3030, 3036, 3066, 3083, 3091, 3096, 3111, 3112, 3113, 3114, 3117, 3120, 3133, 3146, 3738
Zero-point energy: 670.1 kJ/mol
Entropy at 298.15 K (vibrations below 60 cm^-1 counted as 60): 529.8 J/(mol K)
Rotational constants (GHz): 1.285, 0.473, 0.457

C[Si](C)(C)CC(=O)OCCO, C7H16O3Si

27
C[Si](C)(C)CC(=O)OCCO
H 2.302 1.348 0.158
H -2.105 2.148 1.362
O 0.737 1.837 -1.088
C -3.239 -0.815 0.653
C -1.372 1.400 1.666
H -1.757 1.176 -1.446
H -0.254 -2.275 0.515
H 3.035 -1.297 -0.173
H 2.623 0.985 -2.161
H 4.245 -0.098 -0.649
H -3.955 -0.086 0.271
H -3.535 -1.068 1.672
O 2.689 0.559 0.553
Si -1.501 -0.137 0.625
C -1.124 0.331 -1.181
C -0.271 -1.417 1.187
H -0.381 1.845 1.572
H -1.348 -0.520 -1.822
H -0.523 -1.776 2.187
H 2.853 -0.735 -2.552
H -3.323 -1.719 0.048
C 3.174 -0.262 -0.489
C 0.296 0.734 -1.329
H 0.733 -0.990 1.224
O 1.069 -0.301 -1.714
C 2.476 -0.035 -1.809
H -1.541 1.171 2.719

Harmonic vibrations (cm^-1): 25, 57, 68, 104, 138, 146, 158, 161, 175, 183, 193, 218, 226, 264, 282, 357, 398, 428, 537, 575, 642, 685, 686, 698, 709, 724, 740, 811, 821, 854, 876, 879, 888, 918, 933, 1078, 1112, 1122, 1148, 1157, 1264, 1289, 1291, 1295, 1300, 1312, 1376, 1416, 1454, 1456, 1458, 1463, 1465, 1470, 1472, 1480, 1492, 1518, 1754, 3009, 3024, 3028, 3030, 3071, 3073, 3084, 3109, 3111, 3113, 3114, 3114, 3120, 3138, 3138, 3768
Zero-point energy: 593.6 kJ/mol
Entropy at 298.15 K (vibrations below 60 cm^-1 counted as 60): 508.3 J/(mol K)
Rotational constants (GHz): 1.550, 0.575, 0.549

C[Si](C)(C)CC(=O)OCN, C6H15NO2Si

25
C[Si](C)(C)CC(=O)OCN
H 1.995 1.086 0.116
H -0.626 -2.081 -0.982
H -0.119 -1.210 3.044
N -1.637 2.916 -0.969
H -1.409 -0.726 1.934
C -1.065 -0.032 -1.192
H -0.776 3.287 -0.597
H 0.494 1.493 0.947
C -0.529 -1.361 2.044
H -0.858 -2.398 1.969
H 2.914 -1.913 0.044
C 2.165 -2.153 0.799
H 0.675 -1.129 -1.741
H 1.831 -3.177 0.627
H 2.652 -2.122 1.775
O -0.535 0.971 -1.918
O -2.188 0.003 -0.741
H -0.920 2.681 -2.889
H -2.127 2.401 -0.252
C -0.088 -1.133 -0.965
C -1.422 2.111 -2.116
H 1.879 0.916 1.871
H -2.372 1.730 -2.477
Si 0.733 -0.959 0.735
C 1.334 0.796 0.934

Harmonic vibrations (cm^-1): 24, 56, 69, 123, 141, 149, 164, 166, 174, 180, 218, 222, 266, 285, 384, 438, 496, 579, 649, 681, 686, 700, 712, 721, 741, 801, 820, 826, 856, 874, 879, 894, 947, 987, 1112, 1162, 1173, 1283, 1290, 1291, 1295, 1298, 1403, 1424, 1454, 1456, 1459, 1460, 1469, 1471, 1477, 1505, 1669, 1759, 3028, 3028, 3029, 3067, 3107, 3110, 3111, 3112, 3114, 3116, 3118, 3133, 3171, 3536, 3630
Zero-point energy: 551.7 kJ/mol
Entropy at 298.15 K (vibrations below 60 cm^-1 counted as 60): 489.6 J/(mol K)
Rotational constants (GHz): 1.928, 0.630, 0.614

C[Si](C)(C)CC(=O)OCc1ccc(N)cc1, C12H19NO2Si

35
C[Si](C)(C)CC(=O)OCc1ccc(N)cc1
C 2.270 -1.045 -2.291
O -1.083 1.321 -0.290
H 2.467 0.570 -0.200
H 1.176 1.700 -0.676
N 1.218 -1.890 -5.726
C 0.460 0.427 3.660
H 0.865 -0.585 3.646
H 2.890 -2.486 -3.754
C 2.222 -1.665 -3.531
C -0.660 0.404 0.372
H -1.422 2.754 2.215
H 1.083 1.039 3.006
Si -1.319 0.449 3.104
H -0.260 0.164 -4.930
C -1.441 -0.352 1.391
H -3.418 -0.572 3.937
O 0.618 -0.025 0.320
H -1.076 -1.376 1.460
H 0.832 -1.330 -6.468
C -2.377 -0.562 4.262
C 0.508 0.438 -2.947
H -3.011 2.217 2.744
C 1.311 -1.234 -4.498
H -2.487 -0.355 1.087
C 1.472 0.655 -0.629
C -1.949 2.199 2.992
C 1.418 0.013 -1.979
H 2.062 -2.354 -6.016
H -2.030 -1.595 4.313
H -2.347 -0.151 5.273
H 0.554 0.815 4.675
C 0.453 -0.176 -4.190
H -0.168 1.249 -2.716
H -1.815 2.724 3.939
H 2.984 -1.389 -1.554

Harmonic vibrations (cm^-1): 5, 26, 28, 34, 67, 103, 127, 139, 155, 161, 165, 177, 215, 218, 225, 237, 275, 288, 348, 366, 402, 417, 458, 493, 563, 566, 622, 642, 652, 680, 686, 700, 711, 720, 734, 737, 795, 813, 819, 830, 841, 860, 867, 874, 880, 898, 958, 981, 1000, 1027, 1036, 1100, 1115, 1144, 1168, 1199, 1251, 1274, 1290, 1292, 1295, 1299, 1308, 1351, 1361, 1404, 1450, 1456, 1458, 1459, 1469, 1470, 1475, 1476, 1494, 1562, 1634, 1657, 1675, 1769, 3028, 3029, 3029, 3066, 3084, 3111, 3112, 3113, 3114, 3116, 3117, 3132, 3144, 3167, 3172, 3184, 3200, 3569, 3672
Zero-point energy: 760.5 kJ/mol
Entropy at 298.15 K (vibrations below 60 cm^-1 counted as 60): 587.5 J/(mol K)
Rotational constants (GHz): 1.311, 0.176, 0.172

C[Si](C)(C)COC(=O)CC#N, C7H13NO2Si

24
C[Si](C)(C)COC(=O)CC#N
N -1.304 1.739 3.015
H 1.536 0.512 3.607
Si -0.448 -0.530 -1.088
H -1.075 -1.027 -3.425
C 1.261 1.248 2.852
O 2.334 1.257 0.699
C -0.171 1.521 2.960
C 1.073 -1.020 -0.066
H -2.861 -0.982 -0.794
H -1.381 1.641 -1.783
C 1.598 0.705 1.472
H -0.122 -2.344 -2.750
H 1.826 2.161 3.013
H 0.673 -0.859 -3.277
C -0.218 -1.259 -2.790
H -1.898 -2.319 -0.167
H 0.365 1.769 -1.543
H -0.727 1.744 -0.155
C -0.550 1.328 -1.148
C -1.953 -1.232 -0.244
H -2.051 -0.825 0.763
H 2.008 -0.689 -0.516
H 1.124 -2.095 0.096
O 0.962 -0.444 1.268

Harmonic vibrations (cm^-1): 22, 34, 47, 58, 114, 146, 154, 164, 178, 181, 204, 211, 222, 302, 316, 349, 419, 468, 604, 616, 671, 683, 684, 712, 715, 763, 782, 815, 862, 870, 883, 902, 952, 973, 1030, 1203, 1266, 1292, 1294, 1297, 1302, 1317, 1343, 1455, 1458, 1461, 1462, 1464, 1471, 1472, 1478, 1803, 2303, 3028, 3028, 3029, 3065, 3085, 3108, 3111, 3113, 3114, 3115, 3121, 3128, 3154
Zero-point energy: 499.1 kJ/mol
Entropy at 298.15 K (vibrations below 60 cm^-1 counted as 60): 509.4 J/(mol K)
Rotational constants (GHz): 1.432, 0.620, 0.530

C[Si](C)(C)COC(=O)CC(N)=O, C7H15NO3Si

27
C[Si](C)(C)COC(=O)CC(N)=O
C 1.262 -1.106 0.365
C 0.170 -3.051 -1.674
C 0.826 2.347 1.621
H -0.709 -3.461 -2.175
C -1.135 -0.283 -1.362
H 0.718 3.227 -0.797
O 1.554 1.409 -0.476
H -2.398 -2.731 0.415
H 0.366 1.953 2.519
H 2.034 -0.839 -0.356
H -0.468 0.152 -2.106
C -1.460 -2.376 0.844
H -1.420 0.507 -0.665
N 0.117 3.788 -0.217
H 1.767 2.828 1.897
O -0.902 3.977 1.798
Si -0.326 -1.709 -0.477
C -0.088 3.440 1.072
H 0.841 -2.666 -2.442
H -0.494 4.475 -0.616
H -2.043 -0.618 -1.867
H -1.700 -1.602 1.575
H 1.662 -1.861 1.041
C 1.163 1.239 0.658
H 0.674 -3.874 -1.167
O 0.989 0.043 1.215
H -1.001 -3.209 1.377

Harmonic vibrations (cm^-1): 16, 23, 32, 67, 81, 143, 147, 160, 166, 183, 193, 209, 220, 238, 300, 329, 388, 400, 438, 519, 578, 605, 633, 667, 680, 684, 707, 711, 713, 765, 784, 828, 868, 873, 886, 893, 931, 975, 1022, 1130, 1190, 1242, 1290, 1291, 1293, 1298, 1310, 1371, 1384, 1455, 1455, 1459, 1461, 1463, 1471, 1472, 1477, 1622, 1761, 1772, 3029, 3029, 3030, 3063, 3064, 3108, 3111, 3113, 3115, 3116, 3124, 3126, 3168, 3564, 3719
Zero-point energy: 575.4 kJ/mol
Entropy at 298.15 K (vibrations below 60 cm^-1 counted as 60): 530.9 J/(mol K)
Rotational constants (GHz): 1.491, 0.393, 0.388